Calculated positions (Å), relaxed molecules. Atoms in the order of the SMILES, hydrogens last

atom x y z
C1 -0.073 -4.760 -1.775
C2 0.311 -3.838 -1.100
C3 0.750 -2.695 -0.302
C4 -0.011 -1.430 -0.678
C5 0.434 -0.247 0.140
O6 1.280 -0.281 0.999
O7 -0.238 0.857 -0.215
C8 0.083 2.070 0.511
C9 -0.317 3.209 -0.396
C10 -0.658 2.076 1.830
H11 -0.402 -5.579 -2.364
H12 0.609 -2.909 0.756
H13 1.819 -2.536 -0.442
H14 0.124 -1.191 -1.733
H15 -1.083 -1.561 -0.530
H16 1.158 2.070 0.687
H17 0.225 3.163 -1.338
H18 -1.385 3.170 -0.606
H19 -0.094 4.160 0.087
H20 -0.349 1.238 2.449
H21 -0.448 2.999 2.369
H22 -1.732 2.016 1.654

SMILES: C#CCCC(=O)OC(C)C

atom x y z
C1 -2.291 1.420 -2.600
C2 -2.668 0.622 -1.354
C3 -1.697 -0.482 -1.079
C4 -0.956 -0.580 0.027
C5 -0.003 -1.680 0.259
C6 0.280 -2.178 1.641
C7 1.361 -1.435 0.909
C8 1.698 -0.070 1.363
O9 1.000 0.639 2.047
O10 2.905 0.305 0.906
C11 3.300 1.623 1.298
H12 -1.321 1.897 -2.471
H13 -2.228 0.768 -3.473
H14 -3.029 2.192 -2.812
H15 -2.718 1.283 -0.487
H16 -3.669 0.202 -1.491
H17 -1.589 -1.236 -1.855
H18 -1.045 0.168 0.806
H19 0.032 -2.420 -0.530
H20 -0.184 -1.637 2.451
H21 0.419 -3.238 1.789
H22 2.188 -1.992 0.495
H23 3.346 1.697 2.381
H24 2.593 2.357 0.922
H25 4.280 1.775 0.860

SMILES: CC/C=C/[C@@H]1C[C@@H]1C(=O)OC

atom x y z
C1 -1.130 0.934 2.074
Si2 -0.087 1.264 0.562
C3 -0.759 2.730 -0.375
C4 1.684 1.575 1.063
C5 -0.124 -0.278 -0.522
C6 -0.599 -0.165 -1.779
C7 -0.704 -1.218 -2.745
N8 -0.807 -2.039 -3.557
C9 0.386 -1.516 0.113
C10 1.165 -2.572 -0.645
C11 -0.207 -2.885 -0.153
H12 -0.765 0.073 2.635
H13 -2.167 0.738 1.799
H14 -1.117 1.795 2.743
H15 -0.733 3.616 0.261
H16 -0.171 2.947 -1.267
H17 -1.796 2.575 -0.679
H18 2.313 1.751 0.189
H19 2.101 0.729 1.609
H20 1.752 2.453 1.708
H21 -0.949 0.792 -2.144
H22 0.721 -1.376 1.133
H23 1.292 -2.425 -1.707
H24 2.008 -3.009 -0.133
H25 -0.311 -3.538 0.701
H26 -0.998 -2.947 -0.883

SMILES: C[Si](C)(C)/C(=C/C#N)C1CC1

atom x y z
C1 -0.771 -3.645 -1.933
S2 -1.670 -2.647 -0.784
O3 -1.106 -2.866 0.516
O4 -3.066 -2.874 -1.017
C5 -1.298 -1.013 -1.282
C6 -0.576 -0.217 -0.482
C7 -0.272 1.165 -0.787
C8 0.417 1.990 0.022
C9 0.973 1.675 1.342
C10 1.000 2.777 2.378
C11 2.275 2.337 1.740
H12 0.290 -3.440 -1.825
H13 -1.118 -3.428 -2.939
H14 -0.992 -4.677 -1.671
H15 -1.736 -0.697 -2.220
H16 -0.219 -0.645 0.446
H17 -0.632 1.548 -1.734
H18 0.584 3.006 -0.318
H19 0.816 0.678 1.721
H20 0.813 2.494 3.402
H21 0.589 3.733 2.086
H22 2.732 2.993 1.015
H23 2.966 1.751 2.326

SMILES: CS(=O)(=O)/C=C/C=C\C1CC1

atom x y z
C1 -0.097 -1.488 -3.143
C2 0.487 -0.670 -2.023
O3 1.549 -0.091 -2.111
N4 -0.302 -0.610 -0.894
C5 -0.043 0.086 0.267
C6 1.035 0.849 0.549
C7 1.148 1.515 1.849
O8 2.117 2.203 2.131
C9 0.058 1.341 2.840
C10 -1.015 0.591 2.565
C11 -1.142 -0.087 1.267
O12 -2.110 -0.778 0.995
H13 -0.771 -2.265 -2.787
H14 -0.650 -0.826 -3.808
H15 0.716 -1.934 -3.706
H16 -1.174 -1.118 -0.874
H17 1.838 0.988 -0.156
H18 0.187 1.852 3.783
H19 -1.829 0.443 3.261

SMILES: CC(=O)NC1=CC(=O)C=CC1=O

atom x y z
O1 1.864 -1.715 -2.593
N2 1.136 -1.943 -1.432
C3 0.267 -1.041 -1.215
C4 -0.573 -1.104 0.018
C5 -0.177 -0.058 1.034
C6 1.142 0.049 1.466
C7 1.460 1.001 2.424
N8 0.571 1.839 2.966
C9 -0.689 1.731 2.541
C10 -1.108 0.810 1.586
O11 0.198 0.060 -2.048
C12 -1.017 0.455 -2.489
F13 -1.709 1.112 -1.556
F14 -0.833 1.263 -3.509
F15 -1.763 -0.578 -2.878
H16 2.445 -2.480 -2.617
H17 -1.627 -1.001 -0.233
H18 -0.426 -2.100 0.433
H19 1.910 -0.599 1.065
H20 2.478 1.101 2.774
H21 -1.401 2.416 2.984
H22 -2.145 0.783 1.279

SMILES: O/N=C(/Cc1ccncc1)OC(F)(F)F

atom x y z
O1 1.497 -1.420 -0.019
C2 2.166 -0.483 -0.375
O3 3.456 -0.598 -0.711
C4 1.687 0.951 -0.437
Br5 1.791 1.549 -2.294
C6 0.298 1.136 0.140
C7 -0.836 0.524 -0.679
C8 -2.073 0.214 0.157
C9 -1.849 -0.886 1.189
O10 -1.380 -2.090 0.613
H11 3.681 -1.534 -0.640
H12 2.421 1.567 0.077
H13 0.329 0.688 1.137
H14 0.124 2.203 0.281
H15 -1.102 1.208 -1.485
H16 -0.501 -0.396 -1.159
H17 -2.876 -0.102 -0.510
H18 -2.418 1.113 0.675
H19 -2.795 -1.125 1.672
H20 -1.166 -0.548 1.974
H21 -0.451 -1.972 0.392

SMILES: O=C(O)[C@@H](Br)CCCCO

atom x y z
O1 -2.309 -0.923 -0.348
C2 -1.867 -0.488 0.702
C3 -1.521 0.925 0.912
C4 -1.194 1.835 -0.030
C5 -1.102 1.737 -1.461
C6 -1.463 0.862 -2.452
C7 -1.027 1.434 -3.680
C8 -0.440 2.617 -3.359
O9 -0.477 2.826 -2.026
C10 -1.577 -1.443 1.845
C11 -0.394 -2.345 1.456
C12 0.844 -1.540 1.164
C13 1.688 -1.135 2.196
C14 2.792 -0.329 1.941
C15 3.062 0.089 0.642
C16 2.230 -0.310 -0.396
C17 1.130 -1.122 -0.137
H18 -1.433 1.241 1.943
H19 -0.886 2.810 0.331
H20 -1.993 -0.058 -2.296
H21 -1.144 1.027 -4.667
H22 0.026 3.389 -3.944
H23 -2.464 -2.053 2.012
H24 -1.344 -0.898 2.760
H25 -0.202 -3.049 2.266
H26 -0.680 -2.921 0.575
H27 1.480 -1.457 3.210
H28 3.439 -0.029 2.753
H29 3.918 0.719 0.442
H30 2.430 0.010 -1.409
H31 0.479 -1.423 -0.948

SMILES: O=C(/C=C\c1ccco1)CCc1ccccc1